One bond to hydrogen stretched or pressed, calculated positions (Å) and forces (eV/Å, ±0.009). Atoms in the order of the SMILES, hydrogens last

molecule	bond	relaxed length (Å)	length (Å)	force on H, away from its neighbour (eV/Å)	energy above the relaxed shape (eV)
CC(=O)OC1=C[C@@H](OC(C)=O)C1	C6–H16	1.075	1.183	-2.921	0.174
C=C[C@H](C[C@H](C=C)B(O)O)OC(F)(F)F	C4–H20	1.089	1.002	3.745	0.151

CC(=O)OC1=C[C@@H](OC(C)=O)C1

atom	x (Å)	y (Å)	z (Å)	Fx (eV/Å)	Fy (eV/Å)	Fz (eV/Å)
C1	-4.452	0.249	0.832	0.008	-0.012	-0.019
C2	-3.152	0.649	0.207	-0.019	0.030	0.011
O3	-2.915	1.679	-0.352	-0.020	-0.014	0.008
O4	-2.231	-0.352	0.367	0.015	-0.011	-0.002
C5	-0.982	-0.173	-0.146	-0.101	0.061	0.006
C6	-0.316	0.763	-0.837	-0.537	2.544	-1.003
C7	0.891	-0.129	-0.941	0.047	-0.003	-0.007
O8	2.043	0.438	-0.307	-0.006	0.016	-0.001
C9	3.112	-0.378	-0.252	0.028	-0.010	0.015
C10	4.277	0.303	0.404	-0.020	-0.035	0.000
O11	3.106	-1.505	-0.677	-0.002	0.011	-0.003
C12	0.122	-1.186	-0.094	-0.004	0.020	-0.051
H13	-5.176	1.043	0.690	0.002	0.001	0.004
H14	-4.303	0.057	1.892	0.000	0.003	0.006
H15	-4.808	-0.672	0.376	-0.003	0.001	0.002
H16	-0.565	1.842	-1.253	0.606	-2.665	1.030
H17	1.166	-0.473	-1.935	-0.001	0.005	-0.005
H18	5.114	-0.383	0.456	-0.005	0.000	-0.003
H19	4.551	1.186	-0.168	0.005	0.022	-0.009
H20	3.995	0.630	1.402	0.000	0.005	0.000
H21	0.563	-1.352	0.886	0.006	0.006	0.012
H22	-0.063	-2.138	-0.589	0.000	0.027	0.011

C=C[C@H](C[C@H](C=C)B(O)O)OC(F)(F)F

atom	x (Å)	y (Å)	z (Å)	Fx (eV/Å)	Fy (eV/Å)	Fz (eV/Å)
C1	1.907	-2.517	-1.457	0.003	0.013	-0.015
C2	1.560	-1.245	-1.637	-0.003	0.010	-0.038
C3	1.013	-0.386	-0.546	0.027	0.051	0.051
C4	-0.407	0.070	-0.829	1.955	2.851	0.710
C5	-1.029	0.868	0.315	0.061	0.067	0.049
C6	-1.253	0.069	1.577	0.005	0.030	-0.012
C7	-1.358	-1.257	1.670	0.010	-0.027	-0.042
B8	-2.421	1.509	-0.091	-0.018	0.009	0.016
O9	-3.042	1.073	-1.218	-0.031	0.025	-0.003
O10	-3.051	2.470	0.651	0.000	-0.010	-0.025
O11	1.814	0.829	-0.451	0.037	0.005	0.016
C12	2.715	0.853	0.531	-0.008	0.016	-0.024
F13	2.148	0.819	1.748	0.001	0.000	0.005
F14	3.571	-0.174	0.488	0.004	-0.003	0.004
F15	3.409	1.977	0.438	-0.012	-0.016	0.000
H16	1.845	-2.981	-0.482	0.001	-0.011	0.020
H17	2.265	-3.124	-2.276	-0.002	-0.006	0.000
H18	1.635	-0.781	-2.614	-0.002	-0.010	0.025
H19	1.060	-0.909	0.410	0.003	0.013	-0.019
H20	-0.965	-0.735	-1.041	-2.085	-3.014	-0.773
H21	-0.394	0.678	-1.735	0.046	0.042	0.023
H22	-0.350	1.692	0.569	-0.023	-0.014	0.007
H23	-1.369	0.650	2.487	-0.003	-0.001	-0.009
H24	-1.552	-1.727	2.623	-0.003	-0.010	0.010
H25	-1.255	-1.908	0.812	-0.007	0.013	0.013
H26	-3.888	1.511	-1.349	0.035	-0.024	0.002
H27	-2.563	2.744	1.427	0.012	0.001	0.008